Bond strengths of C#CCC(C)C(C)C, computed (gas phase, 298.15 K, machine-learned potential, ±1.9 kJ/mol):

| bond | radicals formed | bond dissociation enthalpy (kJ/mol) |
| --- | --- | --- |
| C-H | [C]#CCC(C)C(C)C + hydrogen atom ([H]) | 557 |
| C-C | [C]#C + [CH2]C(C)C(C)C | 525 |
| C-H | C#CCC([CH2])C(C)C + hydrogen atom ([H]) | 425 |
| C-H | C#CCC(C)C([CH2])C + hydrogen atom ([H]) | 425 |
| C-H | C#CC[C](C)C(C)C + hydrogen atom ([H]) | 409 |
| C-H | C#CCC(C)[C](C)C + hydrogen atom ([H]) | 405 |
| C-H | C#C[CH]C(C)C(C)C + hydrogen atom ([H]) | 372 |
| C-C | C#CC[CH]C(C)C + methyl radical ([CH3]) | 372 |
| C-C | C#CCC(C)[CH]C + methyl radical ([CH3]) | 366 |
| C-C | C#CC[CH]C + isopropyl radical (C[CH]C) | 361 |
| C-C | C#C[CH2] + C[CH]C(C)C | 321 |